# Computed conformers (isolated molecules, atoms numbered as in the SMILES, hydrogens last, from a machine-learned potential, ±0.1 kcal/mol)

## CN(C)c1cnccc1CN

conformer: shape | energy above the lowest (kcal/mol)
1: C1-N2-C4-C5 -101°; C8-C9-C10-N11 -111°; C9-C10-N11-H23 -58° | 0.00
2: C1-N2-C4-C5 -111°; C8-C9-C10-N11 -28°; C9-C10-N11-H23 176° | 0.13
3: C1-N2-C4-C5 -18°; C8-C9-C10-N11 -84°; C9-C10-N11-H23 60° | 0.21
4: C1-N2-C4-C5 -62°; C8-C9-C10-N11 70°; C9-C10-N11-H23 63° | 2.92

## O=C(N[C@H]1CC[C@H]2SCNCC[C@@H]2N1)[C@H]1C[C@@H](O)CO[C@@]1(S)Br

1: O1-C2-N3-C4 -10°; C2-N3-C4-C5 180°; O1-C2-C15-C16 -9°; C16-C17-O18-H44 -170°; O20-C21-S22-H47 -56° | 0.00
2: O1-C2-N3-C4 -8°; C2-N3-C4-C5 172°; O1-C2-C15-C16 -21°; C16-C17-O18-H44 6°; O20-C21-S22-H47 71°; hydrogen bond O18-H···O1 1.83 Å | 0.24
3: O1-C2-N3-C4 -10°; C2-N3-C4-C5 -180°; O1-C2-C15-C16 -23°; C16-C17-O18-H44 -54°; O20-C21-S22-H47 41° | 0.73
4: O1-C2-N3-C4 -11°; C2-N3-C4-C5 -179°; O1-C2-C15-C16 -17°; C16-C17-O18-H44 -55°; O20-C21-S22-H47 53° | 0.79
5: O1-C2-N3-C4 -10°; C2-N3-C4-C5 -62°; O1-C2-C15-C16 12°; C16-C17-O18-H44 -54°; O20-C21-S22-H47 70°; hydrogen bond N14-H···O1 2.28 Å | 4.86

## CNc1ccccc1Oc1ccc(N(C)C)cn1

1: C1-N2-C3-C4 -16°; C7-C8-O9-C10 104°; C8-O9-C10-C11 -168°; C12-C13-N14-C15 175° | 0.00
2: C1-N2-C3-C4 -16°; C7-C8-O9-C10 -97°; C8-O9-C10-C11 -175°; C12-C13-N14-C15 175° | 0.04
3: C1-N2-C3-C4 20°; C7-C8-O9-C10 -100°; C8-O9-C10-C11 173°; C12-C13-N14-C15 -27° | 0.13
4: C1-N2-C3-C4 -17°; C7-C8-O9-C10 -104°; C8-O9-C10-C11 23°; C12-C13-N14-C15 166° | 0.23